Relaxed molecules, computed positions (Å). Atoms in the order of the SMILES, hydrogens last

atom x y z
C1 2.181 -2.201 1.202
C2 2.025 -0.880 1.184
C3 1.676 -0.083 2.397
S4 -0.061 0.491 2.359
C5 0.042 1.609 1.006
C6 -0.861 1.675 0.022
C7 -2.049 0.779 -0.156
C8 -1.926 -0.029 -1.426
C9 -2.736 0.226 -2.529
C10 -2.597 -0.516 -3.699
C11 -1.642 -1.523 -3.774
C12 -0.829 -1.785 -2.675
C13 -0.969 -1.042 -1.510
C14 2.651 1.080 2.605
N15 2.357 1.902 3.647
O16 3.638 1.212 1.911
H17 2.083 -2.769 2.117
H18 2.416 -2.747 0.300
H19 2.138 -0.322 0.263
H20 1.714 -0.715 3.287
H21 0.881 2.295 1.023
H22 -0.710 2.430 -0.741
H23 -2.139 0.110 0.700
H24 -2.958 1.382 -0.197
H25 -3.485 1.006 -2.471
H26 -3.233 -0.308 -4.547
H27 -1.533 -2.100 -4.680
H28 -0.088 -2.570 -2.726
H29 -0.334 -1.244 -0.656
H30 2.927 2.721 3.753
H31 1.420 1.915 4.010

Bonds of each atom but hydrogen, with their lengths:
C1: C2 1.330, H17 1.081, H18 1.080
C2: C1 1.330, C3 1.493, H19 1.083
C3: C2 1.493, S4 1.830, C14 1.532, H20 1.092
S4: C3 1.830, C5 1.758
C5: S4 1.758, C6 1.337, H21 1.084
C6: C5 1.337, C7 1.499, H22 1.084
C7: C6 1.499, C8 1.510, H23 1.090, H24 1.092
C8: C7 1.510, C9 1.392, C13 1.396
C9: C8 1.392, C10 1.392, H25 1.083
C10: C9 1.392, C11 1.390, H26 1.080
C11: C10 1.390, C12 1.392, H27 1.080
C12: C11 1.392, C13 1.389, H28 1.081
C13: C8 1.396, C12 1.389, H29 1.083
C14: C3 1.532, N15 1.359, O16 1.214
N15: C14 1.359, H30 1.003, H31 1.005
O16: C14 1.214

Double bonds: C1=C2, C5=C6, C14=O16
Aromatic bonds: C8:C9, C8:C13, C9:C10, C10:C11, C11:C12, C12:C13

SMILES: C=C[C@H](S/C=C\Cc1ccccc1)C(N)=O

atom x y z
S1 -1.008 3.683 -1.938
C2 -0.942 2.197 -1.024
C3 0.112 1.380 -0.896
C4 0.137 0.138 -0.121
C5 1.237 -0.714 -0.251
C6 1.313 -1.914 0.446
C7 0.274 -2.269 1.293
Cl8 0.354 -3.757 2.171
C9 -0.830 -1.438 1.452
C10 -0.890 -0.244 0.751
H11 0.255 3.656 -2.377
H12 -1.888 1.977 -0.547
H13 1.032 1.631 -1.412
H14 2.047 -0.437 -0.912
H15 2.166 -2.566 0.336
H16 -1.624 -1.723 2.125
H17 -1.745 0.401 0.899

Bonds of each atom but hydrogen, with their lengths:
S1: C2 1.746, H11 1.337
C2: S1 1.746, C3 1.340, H12 1.082
C3: C2 1.340, C4 1.464, H13 1.084
C4: C3 1.464, C5 1.397, C10 1.400
C5: C4 1.397, C6 1.390, H14 1.082
C6: C5 1.390, C7 1.387, H15 1.079
C7: C6 1.387, Cl8 1.730, C9 1.391
Cl8: C7 1.730
C9: C7 1.391, C10 1.386, H16 1.079
C10: C4 1.400, C9 1.386, H17 1.081

Double bond: C2=C3
Aromatic bonds: C4:C5, C4:C10, C5:C6, C6:C7, C7:C9, C9:C10

SMILES: S/C=C/c1ccc(Cl)cc1